Conformers of CS[C@@H]1C=CCC[C@H]1C(F)F, computed (gas phase, atoms numbered as in the SMILES, hydrogens last, machine-learned potential, ±0.1 kcal/mol):

conformer: shape, relative energy (kcal/mol)
- 1: C1-S2-C3-C4 57°; C7-C8-C9-F10 -61°, 0.00
- 2: C1-S2-C3-C4 -78°; C7-C8-C9-F10 -60°, 1.06
- 3: C1-S2-C3-C4 53°; C7-C8-C9-F10 -55°, 1.95
- 4: C1-S2-C3-C4 -59°; C7-C8-C9-F10 -55°, 1.97
- 5: C1-S2-C3-C4 61°; C7-C8-C9-F10 -170°, 3.14